Calculated forces (±0.009 eV/Å), one bond to hydrogen stretched or pressed. Atoms in the order of the SMILES, hydrogens last

| molecule | bond | relaxed length (Å) | length (Å) | force on H, away from its neighbour (eV/Å) | energy above the relaxed shape (eV) |
| --- | --- | --- | --- | --- | --- |
| C/C=C\N(C)CC | C5–H15 | 1.09 | 1.01 | 3.49 | 0.14 |
| CC(C)/C=C/OS(C)(=O)=O | C1–H11 | 1.08 | 1.00 | 3.67 | 0.15 |